Conformers (calculated, isolated molecules, atoms numbered as in the SMILES, hydrogens last, ±0.4 kJ/mol)

S[C@H]1C[C@H](Cl)CN1

{"conformer": "1", "shape": "H8-S1-C2-C3 177°", "delta_e_kj_per_mol": 0.00}
{"conformer": "2", "shape": "H8-S1-C2-C3 -63°", "delta_e_kj_per_mol": 0.18}
{"conformer": "3", "shape": "H8-S1-C2-C3 66°", "delta_e_kj_per_mol": 0.98}
{"conformer": "4", "shape": "H8-S1-C2-C3 -55°", "delta_e_kj_per_mol": 1.21}
{"conformer": "5", "shape": "H8-S1-C2-C3 178°", "delta_e_kj_per_mol": 1.74}

S[C@H]1C[C@H](/N=N/c2cncnn2)C[C@H]2CCCC[C@H]21

{"conformer": "1", "shape": "H20-S1-C2-C3 58°; C3-C4-N5-N6 125°; N5-N6-C7-C8 -27°; S1 on C2 axial; N5 on C4 equatorial; C15 on C14 axial; C18 on C19 equatorial; C13 on C14 equatorial; C2 on C19 axial", "delta_e_kj_per_mol": 0.00}
{"conformer": "2", "shape": "H20-S1-C2-C3 59°; C3-C4-N5-N6 -8°; N5-N6-C7-C8 -29°; S1 on C2 axial; N5 on C4 equatorial; C15 on C14 axial; C18 on C19 equatorial; C13 on C14 equatorial; C2 on C19 axial", "delta_e_kj_per_mol": 1.28}
{"conformer": "3", "shape": "H20-S1-C2-C3 165°; C3-C4-N5-N6 -10°; N5-N6-C7-C8 -28°; S1 on C2 axial; N5 on C4 equatorial; C15 on C14 axial; C18 on C19 equatorial; C13 on C14 equatorial; C2 on C19 axial", "delta_e_kj_per_mol": 6.44}
{"conformer": "4", "shape": "H20-S1-C2-C3 -60°; C3-C4-N5-N6 -6°; N5-N6-C7-C8 139°; S1 on C2 axial; N5 on C4 equatorial; C15 on C14 axial; C18 on C19 equatorial; C13 on C14 equatorial; C2 on C19 axial", "delta_e_kj_per_mol": 14.96}
{"conformer": "5", "shape": "H20-S1-C2-C3 -58°; C3-C4-N5-N6 132°; N5-N6-C7-C8 27°", "delta_e_kj_per_mol": 22.53}

S[C@H]1C[C@H](/N=N/c2cncnn2)C[C@@H]2CCCC[C@@H]21

{"conformer": "1", "shape": "H20-S1-C2-C3 173°; C3-C4-N5-N6 122°; N5-N6-C7-C8 -29°; S1 on C2 axial; N5 on C4 equatorial; C15 on C14 equatorial; C18 on C19 axial; C13 on C14 axial; C2 on C19 equatorial", "delta_e_kj_per_mol": 0.00}
{"conformer": "2", "shape": "H20-S1-C2-C3 -64°; C3-C4-N5-N6 126°; N5-N6-C7-C8 27°; S1 on C2 axial; N5 on C4 equatorial; C15 on C14 equatorial; C18 on C19 axial; C13 on C14 axial; C2 on C19 equatorial", "delta_e_kj_per_mol": 0.08}
{"conformer": "3", "shape": "H20-S1-C2-C3 -65°; C3-C4-N5-N6 111°; N5-N6-C7-C8 -142°; S1 on C2 axial; N5 on C4 equatorial; C15 on C14 equatorial; C18 on C19 axial; C13 on C14 axial; C2 on C19 equatorial", "delta_e_kj_per_mol": 5.00}
{"conformer": "4", "shape": "H20-S1-C2-C3 68°; C3-C4-N5-N6 125°; N5-N6-C7-C8 -29°", "delta_e_kj_per_mol": 17.44}
{"conformer": "5", "shape": "H20-S1-C2-C3 67°; C3-C4-N5-N6 133°; N5-N6-C7-C8 29°", "delta_e_kj_per_mol": 21.51}

S[C@H]1C[C@]23CCCCCC[C@H]2CCC[C@H]3O1

{"conformer": "1", "shape": "H17-S1-C2-C3 176°; C3 on C4 equatorial; C5 on C4 axial; C10 on C11 equatorial; O16 on C15 equatorial", "delta_e_kj_per_mol": 0.00}
{"conformer": "2", "shape": "H17-S1-C2-C3 176°; C3 on C4 equatorial; C5 on C4 axial; C10 on C11 equatorial; O16 on C15 equatorial", "delta_e_kj_per_mol": 4.08}
{"conformer": "3", "shape": "H17-S1-C2-C3 -53°; C3 on C4 equatorial; C5 on C4 axial; C10 on C11 equatorial; O16 on C15 equatorial", "delta_e_kj_per_mol": 6.05}
{"conformer": "4", "shape": "H17-S1-C2-C3 177°", "delta_e_kj_per_mol": 19.84}
{"conformer": "5", "shape": "H17-S1-C2-C3 79°", "delta_e_kj_per_mol": 26.72}